Calculated positions (Å) and forces (kJ/mol/Å, ±0.9), a distorted molecule. Atoms in the order of the SMILES, hydrogens last

# CN(C)CC=C=CS(C)(=O)=O

Energy above the relaxed shape: 778.0 kJ/mol

atom	x (Å)	y (Å)	z (Å)	Fx (kJ/mol/Å)	Fy (kJ/mol/Å)	Fz (kJ/mol/Å)
C1	-1.051	1.909	-0.461	4.6	-72.9	52.3
N2	-2.056	1.284	0.632	457.4	-411.8	-818.3
C3	-2.774	2.191	1.204	375.6	782.0	117.6
C4	-1.399	0.236	1.387	-146.9	-121.5	-682.7
C5	-1.056	-1.021	0.466	2107.5	1261.9	1134.7
C6	0.303	-1.426	0.417	-896.5	225.0	40.2
C7	1.497	-1.769	0.368	379.1	-145.5	-0.6
S8	2.521	-1.015	-0.898	842.8	-713.3	859.7
C9	2.834	-2.453	-1.867	-331.0	717.9	-574.2
O10	1.722	-0.075	-1.445	-260.9	488.6	-358.6
O11	3.903	-0.943	-0.111	-431.2	129.1	-295.4
H12	-1.508	2.648	-1.229	22.9	-131.3	161.5
H13	-0.552	1.063	-1.051	-92.2	108.2	91.3
H14	-0.186	2.444	0.070	-117.3	-48.4	-40.9
H15	-3.108	2.993	0.542	-20.4	-38.1	-24.7
H16	-1.983	2.788	1.873	-149.9	3.2	-10.9
H17	-3.494	1.958	1.798	-442.7	-205.8	347.0
H18	-2.116	0.083	2.024	-325.0	-191.0	404.3
H19	-0.584	0.585	1.773	489.4	175.6	264.8
H20	-1.643	-1.449	0.133	-1693.2	-1228.8	-997.3
H21	1.915	-2.543	1.033	15.2	62.6	-43.3
H22	1.740	-2.609	-2.128	132.9	-30.7	-84.4
H23	3.519	-1.950	-2.752	-190.1	-157.8	167.4
H24	3.211	-3.281	-1.568	270.0	-457.0	290.4

Bond to hydrogen, length, relaxed length, force on H away from its neighbour:
C1–H12 1.160 1.088 -199.7
C1–H13 1.146 1.087 -167.1
C1–H14 1.147 1.100 -129.9
C3–H15 1.092 1.088 -6.8
C3–H16 1.196 1.101 -103.7
C3–H17 0.962 1.090 595.4
C4–H18 0.971 1.091 535.2
C4–H19 0.967 1.101 581.6
C5–H20 0.799 1.084 2317.4
C7–H21 1.103 1.081 -64.3
C9–H22 1.135 1.086 -104.4
C9–H23 1.227 1.087 -291.6
C9–H24 0.958 1.086 592.1